**Computed bond dissociation enthalpies (gas phase, 298.15 K, from a machine-learned potential, ±2 kJ/mol)**

**COC(=O)c1ccoc1**

| bond | radicals formed | bond dissociation enthalpy (kJ/mol) |
| --- | --- | --- |
| C-H | COC(=O)c1[c]coc1 + [H] | 507.8 |
| C-H | COC(=O)c1[c]occ1 + [H] | 505.3 |
| C-H | COC(=O)c1c[c]oc1 + [H] | 504.2 |
| C-C | CO[C]=O + [c]1ccoc1 | 480.8 |
| C-O | C[O] + O=[C]c1ccoc1 | 419.7 |
| C-H | [CH2]OC(=O)c1ccoc1 + [H] | 415.0 |
| C-O | [CH3] + [O]C(=O)c1ccoc1 | 370.4 |

**COc1ccoc1**

| bond | radicals formed | bond dissociation enthalpy (kJ/mol) |
| --- | --- | --- |
| C-H | COc1[c]coc1 + [H] | 506.5 |
| C-H | COc1[c]occ1 + [H] | 505.0 |
| C-H | COc1c[c]oc1 + [H] | 499.5 |
| C-O | C[O] + [c]1ccoc1 | 439.0 |
| C-H | [CH2]Oc1ccoc1 + [H] | 411.0 |
| C-O | [CH3] + [O]c1ccoc1 | 251.1 |

**COc1cocc1C#N**

| bond | radicals formed | bond dissociation enthalpy (kJ/mol) |
| --- | --- | --- |
| C-C | COc1[c]coc1 + [C]#N | 589.9 |
| C-H | COc1[c]occ1C#N + [H] | 509.1 |
| C-H | COc1co[c]c1C#N + [H] | 505.2 |
| C-O | C[O] + N#Cc1[c]coc1 | 444.9 |
| C-H | [CH2]Oc1cocc1C#N + [H] | 414.6 |
| C-O | [CH3] + N#Cc1cocc1[O] | 261.3 |

**COc1cocc1C=O**

| bond | radicals formed | bond dissociation enthalpy (kJ/mol) |
| --- | --- | --- |
| C-H | COc1[c]occ1C=O + [H] | 506.9 |
| C-H | COc1co[c]c1C=O + [H] | 503.5 |
| C-C | COc1[c]coc1 + [CH]=O | 443.9 |
| C-O | C[O] + O=Cc1[c]coc1 | 442.4 |
| C-H | [CH2]Oc1cocc1C=O + [H] | 413.5 |
| C-H | COc1cocc1[C]=O + [H] | 377.9 |
| C-O | [CH3] + [O]c1cocc1C=O | 256.5 |

**COc1cocc1CN**

| bond | radicals formed | bond dissociation enthalpy (kJ/mol) |
| --- | --- | --- |
| C-H | COc1[c]occ1CN + [H] | 503.5 |
| C-H | COc1co[c]c1CN + [H] | 499.8 |
| C-O | C[O] + NCc1[c]coc1 | 442.6 |
| C-C | COc1[c]coc1 + [CH2]N | 436.7 |
| N-H | COc1cocc1C[NH] + [H] | 421.9 |
| C-H | [CH2]Oc1cocc1CN + [H] | 411.7 |
| C-H | COc1cocc1[CH]N + [H] | 347.4 |
| C-N | [CH2]c1cocc1OC + [NH2] | 311.9 |
| C-O | [CH3] + NCc1cocc1[O] | 247.0 |

**COc1cocc1CO**

| bond | radicals formed | bond dissociation enthalpy (kJ/mol) |
| --- | --- | --- |
| C-H | COc1[c]occ1CO + [H] | 504.6 |
| C-H | COc1co[c]c1CO + [H] | 500.8 |
| C-C | COc1[c]coc1 + [CH2]O | 452.4 |
| C-O | C[O] + OCc1[c]coc1 | 443.7 |
| O-H | COc1cocc1C[O] + [H] | 443.4 |
| C-H | [CH2]Oc1cocc1CO + [H] | 412.6 |
| C-H | COc1cocc1[CH]O + [H] | 359.0 |
| C-O | [CH2]c1cocc1OC + [OH] | 345.5 |
| C-O | [CH3] + [O]c1cocc1CO | 245.9 |

**COc1cocc1F**

| bond | radicals formed | bond dissociation enthalpy (kJ/mol) |
| --- | --- | --- |
| C-F | COc1[c]coc1 + [F] | 528.2 |
| C-H | COc1co[c]c1F + [H] | 507.6 |
| C-H | COc1[c]occ1F + [H] | 504.4 |
| C-O | C[O] + Fc1[c]coc1 | 437.3 |
| C-H | [CH2]Oc1cocc1F + [H] | 412.5 |
| C-O | [CH3] + [O]c1cocc1F | 253.8 |

**COc1cocc1O**

| bond | radicals formed | bond dissociation enthalpy (kJ/mol) |
| --- | --- | --- |
| C-H | COc1co[c]c1O + [H] | 507.3 |
| C-H | COc1[c]occ1O + [H] | 503.4 |
| C-O | COc1[c]coc1 + [OH] | 479.2 |
| C-O | C[O] + Oc1[c]coc1 | 443.2 |
| C-H | [CH2]Oc1cocc1O + [H] | 412.4 |
| O-H | COc1cocc1[O] + [H] | 344.0 |
| C-O | [CH3] + [O]c1cocc1O | 237.8 |